Proton affinities (calculated, isolated molecules, 298.15 K, from a machine-learned potential, ±2 kJ/mol)

OCC1NC1C(F)F:

ion formed: atom | proton affinity (kJ/mol)
- OCC1[NH2+]C1C(F)F: N | 908.7

COC(=O)c1ccc(NC(C)=O)cn1:

- COC(=O)c1ccc(NC(C)=O)c[nH+]1: N | 961.9
- COC(=[OH+])c1ccc(NC(C)=O)cn1: O | 905.9
- COC(=O)c1ccc(NC(C)=[OH+])cn1: O | 857.4

OCc1ccc(CO)nc1:

- OCc1ccc(CO)[nH+]c1: N | 967.8
- OCc1ccc(C[OH2+])cn1: O | 781.9

Oc1cccc(NCCc2ccccc2)c1:

- Oc1cccc([NH2+]CCc2ccccc2)c1: N | 942.1
- [OH2+]c1cccc(NCCc2ccccc2)c1: O | 810.8

COC(=O)c1cc2cccc(C(C)(C)C)c2[nH]1:

- COC(=[OH+])c1cc2cccc(C(C)(C)C)c2[nH]1: O | 868.7
- C[OH+]C(=O)c1cc2cccc(C(C)(C)C)c2[nH]1: O | 773.7

CS(=O)(=O)c1coc([N+](=O)[O-])n1:

- CS(=O)(=O)c1coc([N+](=O)[O-])[nH+]1: N | 787.1
- CS(=O)(=[OH+])c1coc([N+](=O)[O-])n1: O | 769.0

CN=NCc1ccc(N)cc1:

- CN=NCc1ccc([NH3+])cc1: N | 882.6

COC(=O)C(N)C(N)=O:

- COC(=O)C([NH3+])C(N)=O: N | 930.3
- COC(=O)C(N)C(N)=[OH+]: O | 912.5

C#CC1=CC(=O)OC1=O:

- C#CC1=CC(=[OH+])OC1=O: O | 772.9
- C#CC1=CC(=O)OC1=[OH+]: O | 768.3

C#Cc1nc(C(N)=O)cc(C(F)(F)F)c1C=NO:

- C#Cc1[nH+]c(C(N)=O)cc(C(F)(F)F)c1C=NO: N | 900.6
- C#Cc1nc(C(N)=[OH+])cc(C(F)(F)F)c1C=NO: O | 877.7
- C#Cc1nc(C(N)=O)cc(C(F)(F)F)c1C=[NH+]O: N | 852.1
- C#Cc1nc(C(N)=O)cc(C(F)(F)F)c1C=N[OH2+]: O | 748.9